Distorted molecules, calculated positions (Å) and forces (eV/Å, ±0.009). Atoms in the order of the SMILES, hydrogens last

O=C(/C=C/[C@H](O)C1CC1)[C@H]1CO1:

Energy above the relaxed shape: 0.399 eV

O1: at (-3.007, -0.605, -0.063); force (0.051, 1.241, 1.906)
C2: at (-2.409, -0.072, 0.887); force (1.878, -1.871, -2.230)
C3: at (-0.884, -0.005, 0.828); force (-1.353, -0.137, -1.229)
C4: at (-0.236, -0.442, -0.267); force (-0.534, 0.055, 0.828)
C5: at (1.220, -0.399, -0.467); force (0.553, 0.541, 0.314)
O6: at (1.821, 0.096, 0.741); force (0.379, 0.049, -0.783)
C7: at (1.578, 0.448, -1.674); force (0.000, -0.933, 0.263)
C8: at (1.606, -0.188, -3.058); force (0.783, -0.958, 2.511)
C9: at (2.885, 0.195, -2.355); force (-0.778, 1.505, -0.791)
C10: at (-3.031, 0.335, 2.158); force (-1.305, 0.358, -0.244)
C11: at (-2.439, -0.083, 3.446); force (-1.782, 1.121, -0.219)
O12: at (-2.321, 1.265, 2.969); force (0.020, -0.272, 0.064)
H13: at (-0.381, 0.469, 1.617); force (0.686, 0.420, 0.892)
H14: at (-0.789, -0.878, -1.071); force (-0.439, -0.166, -0.356)
H15: at (1.602, -1.397, -0.656); force (-0.014, -0.475, -0.062)
H16: at (2.722, 0.332, 0.483); force (-0.217, -0.015, 0.294)
H17: at (1.222, 1.444, -1.568); force (-0.115, 0.697, -0.233)
H18: at (1.245, 0.399, -3.822); force (-0.538, 0.956, -1.627)
H19: at (1.410, -1.250, -3.076); force (-0.202, 0.028, -0.222)
H20: at (3.509, -0.548, -1.983); force (0.800, -1.380, 0.561)
H21: at (3.430, 1.041, -2.732); force (0.003, 0.213, -0.080)
H22: at (-4.119, 0.515, 2.036); force (0.720, -0.203, 0.485)
H23: at (-1.547, -0.629, 3.476); force (1.105, -0.717, -0.029)
H24: at (-3.152, -0.200, 4.259); force (0.300, -0.055, -0.012)

Bond to hydrogen, length, relaxed length, force on H away from its neighbour:
C3–H13 1.049 1.079 1.190
C4–H14 1.069 1.084 0.563
C5–H15 1.085 1.101 0.443
O6–H16 0.966 0.959 -0.284
C7–H17 1.063 1.082 0.668
C8–H18 1.029 1.079 1.942
C8–H19 1.080 1.080 0.013
C9–H20 1.039 1.081 1.668
C9–H21 1.075 1.078 0.197
C10–H22 1.110 1.083 -0.792
C11–H23 1.046 1.084 1.315
C11–H24 1.088 1.081 -0.200

CS(=O)(=O)CC(O)(O)F:

Energy above the relaxed shape: 2.518 eV

C1: at (1.202, -0.777, 1.599); force (0.260, 0.190, 0.356)
S2: at (1.335, 0.289, 0.204); force (3.589, 4.938, 1.680)
O3: at (2.428, 1.719, 0.666); force (-4.342, -5.488, -1.649)
O4: at (1.664, -0.518, -0.946); force (0.315, -0.106, -0.338)
C5: at (-0.299, 0.946, -0.069); force (0.039, 0.503, 0.135)
C6: at (-1.252, -0.007, -0.777); force (-0.044, -0.210, -0.077)
O7: at (-2.467, 0.599, -0.856); force (0.112, 0.020, 0.074)
O8: at (-0.854, -0.402, -2.016); force (0.096, -0.014, 0.003)
F9: at (-1.367, -1.142, 0.032); force (0.025, 0.019, 0.013)
H10: at (0.875, -0.194, 2.455); force (0.034, 0.025, -0.008)
H11: at (0.513, -1.584, 1.373); force (-0.060, 0.042, -0.159)
H12: at (2.209, -1.153, 1.761); force (0.017, 0.019, 0.021)
H13: at (-0.714, 1.258, 0.887); force (0.047, 0.010, 0.008)
H14: at (-0.135, 1.820, -0.695); force (-0.008, 0.040, 0.015)
H15: at (-2.963, 0.154, -1.552); force (0.012, 0.008, -0.011)
H16: at (0.076, -0.678, -1.959); force (-0.089, 0.004, -0.060)

Bond to hydrogen, length, relaxed length, force on H away from its neighbour:
C1–H10 1.086 1.086 -0.003
C1–H11 1.085 1.085 0.040
C1–H12 1.087 1.087 0.012
C5–H13 1.088 1.088 -0.008
C5–H14 1.087 1.087 0.022
O7–H15 0.964 0.964 -0.002
O8–H16 0.972 0.972 -0.090

C[S@](=O)CO[SiH2]CCl:

Energy above the relaxed shape: 0.651 eV

C1: at (-0.649, 2.097, -0.624); force (-1.079, -1.171, -1.065)
S2: at (-1.439, 1.111, 0.709); force (1.002, 1.189, 1.217)
O3: at (-0.322, 0.768, 1.690); force (-1.015, 0.051, -1.068)
C4: at (-1.782, -0.421, -0.188); force (1.103, 1.869, -1.558)
O5: at (-0.587, -0.886, -0.669); force (0.995, -0.935, -0.410)
Si6: at (0.688, -1.661, 0.082); force (-4.207, -0.950, 2.182)
C7: at (2.101, -0.698, 0.423); force (2.040, 2.392, 1.232)
Cl8: at (2.648, 0.090, -1.096); force (0.168, 0.004, -0.082)
H9: at (-1.452, 2.298, -1.385); force (0.746, -0.035, 0.723)
H10: at (-0.252, 3.014, -0.227); force (-0.058, 0.210, 0.389)
H11: at (0.144, 1.504, -1.099); force (-0.201, 0.141, 0.270)
H12: at (-2.437, -0.157, -1.035); force (0.070, -0.215, 0.397)
H13: at (-2.258, -1.030, 0.513); force (-0.764, -1.220, 1.114)
H14: at (0.126, -2.293, 1.412); force (0.533, 0.723, -1.033)
H15: at (0.972, -2.767, -0.690); force (0.627, -1.460, -1.521)
H16: at (1.848, 0.126, 1.139); force (0.285, -0.780, -0.600)
H17: at (2.933, -1.291, 0.829); force (-0.248, 0.185, -0.189)

Bond to hydrogen, length, relaxed length, force on H away from its neighbour:
C1–H9 1.124 1.090 -1.028
C1–H10 1.075 1.087 0.301
C1–H11 1.098 1.088 -0.338
C4–H12 1.103 1.090 -0.398
C4–H13 1.043 1.093 1.809
Si6–H14 1.576 1.474 -1.352
Si6–H15 1.378 1.472 2.153
C7–H16 1.121 1.085 -1.021
C7–H17 1.099 1.089 -0.357